Electron affinities of radicals, computed (gas phase, 298.15 K, machine-learned potential, ±0.4 kcal/mol)

radical: anion | electron affinity (kcal/mol)
CNC1=NC=N[N]1: CNc1ncn[n-]1 | 57.2